## Bond dissociation enthalpies (calculated, isolated molecules, 298.15 K, ±0.5 kcal/mol)

### CC(=O)Nc1ccnc(C#N)c1

bond	radicals formed	bond dissociation enthalpy (kcal/mol)
C-C	[CH3] + N#Cc1cc(N[C]=O)ccn1	89.5
C-N	C[C]=O + N#Cc1cc([NH])ccn1	87.9
C-N	CC([NH])=O + N#Cc1c[c]ccn1	111.4
C-C	CC(=O)Nc1c[c]ncc1 + [C]#N	126.4
C-H	[CH2]C(=O)Nc1ccnc(C#N)c1 + [H]	98.5
N-H	CC(=O)[N]c1ccnc(C#N)c1 + [H]	102.3
C-H	CC(=O)Nc1[c]cnc(C#N)c1 + [H]	114.4
C-H	CC(=O)Nc1c[c]nc(C#N)c1 + [H]	108.6
C-H	CC(=O)Nc1[c]c(C#N)ncc1 + [H]	114.7

### CS(=O)(=O)C1CCCC1N

bond	radicals formed	bond dissociation enthalpy (kcal/mol)
C-S	[CH3] + NC1CCCC1[S](=O)=O	71.4
C-S	C[S](=O)=O + NC1[CH]CCC1	72.1
C-N	CS(=O)(=O)C1[CH]CCC1 + [NH2]	85.0
C-H	[CH2]S(=O)(=O)C1CCCC1N + [H]	103.9
C-H	CS(=O)(=O)[C]1CCCC1N + [H]	96.3
C-H	CS(=O)(=O)C1[CH]CCC1N + [H]	96.6
C-H	CS(=O)(=O)C1C[CH]CC1N + [H]	98.2
C-H	CS(=O)(=O)C1CC[CH]C1N + [H]	98.2
C-H	CS(=O)(=O)C1CCC[C]1N + [H]	87.6
N-H	CS(=O)(=O)C1CCCC1[NH] + [H]	100.3